Geometry (computed, gas phase, Å, at the energy minimum)

56
C18H33NO3S
C 2.4878 -2.3771 1.5005
O -0.4000 -1.6747 2.1269
C -2.8630 -0.2275 1.0436
H -2.6864 -1.1806 1.5263
H -3.5317 -0.2954 -3.3966
C 2.8971 0.6295 -0.7602
O -1.6820 -2.9474 0.0256
C -0.9471 -0.9482 -1.1077
H -0.9669 -2.2971 1.6545
C -2.6738 -0.8603 -3.0343
H 0.8326 -2.9486 0.2886
H 2.2967 1.0068 -3.2134
H 1.7737 -1.6433 -0.4126
H 0.5586 1.2601 -3.0358
H 1.6997 2.4498 -2.3767
H -1.8944 1.3856 0.1543
H 1.6852 1.4664 1.3490
C 0.9365 1.9591 0.7261
H -1.8675 -0.7597 -3.7626
O 1.1486 4.3111 2.3442
H -0.7863 3.1836 1.0593
H 1.4395 2.8163 0.2767
H 2.0674 -2.7482 2.4339
C -0.4277 -0.1585 0.1408
H -3.5732 0.3428 1.6418
C 0.4654 1.0207 -0.3943
H -2.9709 -1.9061 -2.9749
H 0.4020 -3.3672 -2.0320
H -0.9357 -2.8883 -3.0577
C -0.1853 2.4688 1.6320
C 0.3821 3.2119 2.8224
H -2.0384 0.7452 -1.8037
H 1.5002 4.7867 3.0976
H 0.9934 -0.3280 1.7270
C -1.1163 1.3440 2.0838
H -0.6308 0.6733 2.7936
H 3.1483 -3.1421 1.0941
C -1.1633 -2.4453 -0.9531
C -1.5940 0.5902 0.8463
H 3.0959 -1.5015 1.7340
H -0.1765 -0.8346 -1.8773
H -0.4356 3.5607 3.4605
H 3.5630 0.1313 -1.4649
C -0.6874 -3.3145 -2.0890
H 1.0086 2.5325 3.4114
H 2.9476 0.0889 0.1802
H -0.2187 1.6092 -1.0136
H -1.1022 -4.3132 -1.9887
H -1.9799 1.7787 2.5940
C 1.5227 1.3759 -2.5410
C 1.3714 -2.0314 0.5230
C -2.2399 -0.3198 -1.6778
N 1.5487 0.6070 -1.3076
C 0.3932 -1.0257 1.1429
H 3.2791 1.6451 -0.5932
S -3.6705 -0.4969 -0.5660

Structure: CC[C@H](O)[C@]12[C@@H](CS[C@H](C)[C@@H]1C(C)=O)C[C@@H](CO)C[C@H]2N(C)C

30
C12H16SSi
H 0.2165 0.4935 0.8112
C -2.5757 0.6136 1.5632
C 2.9282 -0.4254 0.1324
C -3.6594 0.8184 2.3277
H 2.8278 -0.0109 1.1282
H -1.1392 1.1493 -2.5514
H -3.9606 3.2677 1.2292
Si -4.6220 2.3909 2.2171
C 0.7180 -1.5751 0.4657
C 3.2024 -1.4966 -2.4124
C -0.7282 1.0118 -1.5621
H -4.6716 3.0791 3.5237
C -0.8249 -0.1553 -0.9271
H -2.2398 1.3575 0.8480
H -3.9588 0.0357 3.0190
C 2.0900 -1.8098 -1.6381
H 4.7985 0.5534 -0.2425
H -6.0157 2.1452 1.7926
C 4.0398 -0.1071 -0.6383
H -1.3324 -0.9933 -1.3938
H 1.0001 -1.7663 1.5026
S -1.6117 -0.8416 1.6050
H 0.2194 -2.4718 0.0923
H 5.0446 -0.3980 -2.5144
H -0.2231 1.8549 -1.1084
H 3.3044 -1.9193 -3.4019
H 1.3302 -2.4732 -2.0304
C 1.9402 -1.2793 -0.3588
C -0.2762 -0.4057 0.4368
C 4.1792 -0.6422 -1.9150

Structure: C=C[C@H](Cc1ccccc1)S/C=C/[SiH3]

30
C12H16SSi
C -1.6188 0.5836 1.6507
H 4.2624 -2.1741 -0.9514
H -1.8976 3.2723 -0.6855
H -2.5418 0.6910 1.0895
C 3.2818 -1.7273 -1.0323
H -0.3669 -1.0590 5.0458
Si -0.0023 -0.3937 3.7795
H 2.4926 -2.7533 0.6804
C -1.9159 2.2362 -1.0025
C 0.7386 -0.5781 -1.2477
C -3.0318 1.7327 -1.5304
H 3.7752 -0.5679 -2.7715
H 0.2525 -1.7337 0.4906
C -1.5512 -0.1399 2.7802
C 1.0234 -1.4829 -0.2269
H -3.1039 0.7038 -1.8536
C -0.6135 0.0694 -1.3535
C 1.7442 -0.2551 -2.1588
C -0.6460 1.4792 -0.7609
S -0.2606 1.4910 1.0294
C 3.0082 -0.8243 -2.0543
H 0.6624 0.8872 4.0891
H -0.9024 0.1427 -2.4046
H -3.9072 2.3523 -1.6579
C 2.2864 -2.0550 -0.1185
H 0.9495 -1.2513 3.0438
H 0.1892 2.0542 -1.1697
H -2.4784 -0.5922 3.1167
H -1.3613 -0.5496 -0.8547
H 1.5333 0.4416 -2.9610

Structure: C=C[C@H](Cc1ccccc1)S/C=C\[SiH3]